Reaction thermochemistry (calculated, isolated molecules, 298.15 K, machine-learned potential, ±0.8 kcal/mol):

{"reaction": "C#CC1CCCC(C(=O)O)C1 + methane (C) -> C#CC1CCCC(C)C1 + formic acid (O=CO)", "delta_h_kcal_per_mol": 8.7}
{"reaction": "C#CC1CCCC(C(=O)O)C1 + methylamine (CN) -> C#CC1CCCC(C(=O)NC)C1 + water (O)", "delta_h_kcal_per_mol": -6.7}
{"reaction": "C#CC1CCCC(C(=O)O)C1 + chlorine (ClCl) -> C#CC1CCC(Cl)C(C(=O)O)C1 + hydrogen chloride (Cl)", "delta_h_kcal_per_mol": -30.8}
{"reaction": "C#CC1CCCC(C(=O)O)C1 + methane (C) -> acetylene (C#C) + CC1CCCC(C(=O)O)C1", "delta_h_kcal_per_mol": 6.5}
{"reaction": "C#CC1CCCC(C(=O)O)C1 -> ethynylcyclohexane (C#CC1CCCCC1) + carbon dioxide (O=C=O)", "delta_h_kcal_per_mol": -5.4}
{"reaction": "C#CC1CCCC(C(=O)O)C1 + chlorine (ClCl) -> C#CC1CC(C(=O)O)CCC1Cl + hydrogen chloride (Cl)", "delta_h_kcal_per_mol": -30.3}
{"reaction": "C#CC1CCCC(C(=O)O)C1 + hydrogen ([H][H]) -> C=CC1CCCC(C(=O)O)C1", "delta_h_kcal_per_mol": -40.1}
{"reaction": "C#CC1CCCC(C(=O)O)C1 + methanol (CO) -> C#CC1CCCC(C(=O)OC)C1 + water (O)", "delta_h_kcal_per_mol": -4.9}
{"reaction": "C#Cc1ccc2c(N(C)C)c[nH]c2c1 + chlorine (ClCl) -> C#Cc1ccc2c(N(C)CCl)c[nH]c2c1 + hydrogen chloride (Cl)", "delta_h_kcal_per_mol": -34.2}
{"reaction": "C#Cc1ccc2c(N(C)C)c[nH]c2c1 + nitric acid (O[N+](=O)[O-]) -> C#Cc1cc2[nH]cc(N(C)C)c2cc1[N+](=O)[O-] + water (O)", "delta_h_kcal_per_mol": -27.0}
{"reaction": "C#Cc1ccc2c(N(C)C)c[nH]c2c1 + chlorine (ClCl) -> C#Cc1ccc2c(N(C)C)c[nH]c2c1Cl + hydrogen chloride (Cl)", "delta_h_kcal_per_mol": -29.7}
{"reaction": "C#Cc1ccc2c(N(C)C)c[nH]c2c1 + nitric acid (O[N+](=O)[O-]) -> C#Cc1ccc2c(N(C)C)c([N+](=O)[O-])[nH]c2c1 + water (O)", "delta_h_kcal_per_mol": -27.3}
{"reaction": "C#Cc1ccc2c(N(C)C)c[nH]c2c1 + chlorine (ClCl) -> C#Cc1cc(Cl)c2c(N(C)C)c[nH]c2c1 + hydrogen chloride (Cl)", "delta_h_kcal_per_mol": -27.5}
{"reaction": "C#Cc1ccc2c(N(C)C)c[nH]c2c1 + methane (C) -> acetylene (C#C) + Cc1ccc2c(N(C)C)c[nH]c2c1", "delta_h_kcal_per_mol": 8.8}
{"reaction": "C#Cc1ccc2c(N(C)C)c[nH]c2c1 + hydrogen ([H][H]) -> C=Cc1ccc2c(N(C)C)c[nH]c2c1", "delta_h_kcal_per_mol": -40.6}
{"reaction": "Cc1ccc2ccc(C(=O)O)nc2c1 + nitric acid (O[N+](=O)[O-]) -> Cc1ccc2c([N+](=O)[O-])cc(C(=O)O)nc2c1 + water (O)", "delta_h_kcal_per_mol": -23.5}
{"reaction": "Cc1ccc2ccc(C(=O)O)nc2c1 + methane (C) -> Cc1ccc2ccc(C)nc2c1 + formic acid (O=CO)", "delta_h_kcal_per_mol": 9.4}
{"reaction": "Cc1ccc2ccc(C(=O)O)nc2c1 -> Cc1ccc2cccnc2c1 + carbon dioxide (O=C=O)", "delta_h_kcal_per_mol": -2.2}
{"reaction": "Cc1ccc2ccc(C(=O)O)nc2c1 + chlorine (ClCl) -> Cc1ccc2ccc(C(=O)O)nc2c1Cl + hydrogen chloride (Cl)", "delta_h_kcal_per_mol": -27.9}
{"reaction": "Cc1ccc2ccc(C(=O)O)nc2c1 + chlorine (ClCl) -> O=C(O)c1ccc2ccc(CCl)cc2n1 + hydrogen chloride (Cl)", "delta_h_kcal_per_mol": -26.2}
{"reaction": "Cc1ccc2ccc(C(=O)O)nc2c1 + chlorine (ClCl) -> Cc1ccc2c(Cl)cc(C(=O)O)nc2c1 + hydrogen chloride (Cl)", "delta_h_kcal_per_mol": -28.7}
{"reaction": "Cc1ccc2ccc(C(=O)O)nc2c1 + methylamine (CN) -> CNC(=O)c1ccc2ccc(C)cc2n1 + water (O)", "delta_h_kcal_per_mol": -9.2}
{"reaction": "Cc1ccc2ccc(C(=O)O)nc2c1 + nitric acid (O[N+](=O)[O-]) -> Cc1ccc2cc([N+](=O)[O-])c(C(=O)O)nc2c1 + water (O)", "delta_h_kcal_per_mol": -19.1}
{"reaction": "NCc1cocc1CO + methane (C) -> methylamine (CN) + Cc1cocc1CO", "delta_h_kcal_per_mol": 7.7}
{"reaction": "NCc1cocc1CO -> NCc1cocc1C=O + hydrogen ([H][H])", "delta_h_kcal_per_mol": 16.7}
{"reaction": "NCc1cocc1CO + nitric acid (O[N+](=O)[O-]) -> NCc1coc([N+](=O)[O-])c1CO + water (O)", "delta_h_kcal_per_mol": -25.4}
{"reaction": "NCc1cocc1CO + nitric acid (O[N+](=O)[O-]) -> NCc1c(CO)coc1[N+](=O)[O-] + water (O)", "delta_h_kcal_per_mol": -25.8}
{"reaction": "NCc1cocc1CO + methane (C) -> methanol (CO) + Cc1cocc1CN", "delta_h_kcal_per_mol": 8.5}
{"reaction": "NCc1cocc1CO + chlorine (ClCl) -> NCc1cocc1C(O)Cl + hydrogen chloride (Cl)", "delta_h_kcal_per_mol": -35.5}
{"reaction": "NCc1cocc1CO + chlorine (ClCl) -> NCc1c(CO)coc1Cl + hydrogen chloride (Cl)", "delta_h_kcal_per_mol": -27.4}
{"reaction": "NCc1cocc1CO + chlorine (ClCl) -> NCc1coc(Cl)c1CO + hydrogen chloride (Cl)", "delta_h_kcal_per_mol": -27.0}
{"reaction": "FC(F)(F)c1ccc(C2C=CCCC2CCl)cc1 + hydrogen ([H][H]) -> FC(F)(F)c1ccc(C2CCCCC2CCl)cc1", "delta_h_kcal_per_mol": -28.2}
{"reaction": "FC(F)(F)c1ccc(C2C=CCCC2CCl)cc1 + hydrogen bromide (Br) -> FC(F)(F)c1ccc(C2CC(Br)CCC2CCl)cc1", "delta_h_kcal_per_mol": -14.6}
{"reaction": "FC(F)(F)c1ccc(C2C=CCCC2CCl)cc1 + nitric acid (O[N+](=O)[O-]) -> O=[N+]([O-])c1cc(C(F)(F)F)ccc1C1C=CCCC1CCl + water (O)", "delta_h_kcal_per_mol": -24.9}
{"reaction": "FC(F)(F)c1ccc(C2C=CCCC2CCl)cc1 + water (O) -> OC1CCCC(CCl)C1c1ccc(C(F)(F)F)cc1", "delta_h_kcal_per_mol": -11.0}
{"reaction": "FC(F)(F)c1ccc(C2C=CCCC2CCl)cc1 + nitric acid (O[N+](=O)[O-]) -> O=[N+]([O-])c1cc(C2C=CCCC2CCl)ccc1C(F)(F)F + water (O)", "delta_h_kcal_per_mol": -22.5}
{"reaction": "FC(F)(F)c1ccc(C2C=CCCC2CCl)cc1 + hydrogen chloride (Cl) -> FC(F)(F)c1ccc(C2CC(Cl)CCC2CCl)cc1", "delta_h_kcal_per_mol": -15.8}
{"reaction": "FC(F)(F)c1ccc(C2C=CCCC2CCl)cc1 + chlorine (ClCl) -> FC(F)(F)c1ccc(C2C=CCCC2CCl)c(Cl)c1 + hydrogen chloride (Cl)", "delta_h_kcal_per_mol": -27.8}
{"reaction": "FC(F)(F)c1ccc(C2C=CCCC2CCl)cc1 + water (O) -> OCC1CCC=CC1c1ccc(C(F)(F)F)cc1 + hydrogen chloride (Cl)", "delta_h_kcal_per_mol": 7.0}
{"reaction": "CSN1CCC(NC(C)=O)C1 + chlorine (ClCl) -> CSN1CCC(NC(=O)CCl)C1 + hydrogen chloride (Cl)", "delta_h_kcal_per_mol": -27.6}
{"reaction": "CSN1CCC(NC(C)=O)C1 + methane (C) -> ethane (CC) + CSN1CCC(NC=O)C1", "delta_h_kcal_per_mol": 8.3}
{"reaction": "CSN1CCC(NC(C)=O)C1 + chlorine (ClCl) -> CC(=O)NC1CCN(SCCl)C1 + hydrogen chloride (Cl)", "delta_h_kcal_per_mol": -28.0}
{"reaction": "CSN1CCC(NC(C)=O)C1 + water (O) -> acetic acid (CC(=O)O) + CSN1CCC(N)C1", "delta_h_kcal_per_mol": 5.5}